Conformers (calculated, isolated molecules, atoms numbered as in the SMILES, hydrogens last, ±0.4 kJ/mol):

C#C[C@@H]1NC[C@H]1CO

{"conformer": "1", "shape": "C5-C6-C7-O8 50°; C6-C7-O8-H17 178°", "delta_e_kj_per_mol": 0.00}
{"conformer": "2", "shape": "C5-C6-C7-O8 -75°; C6-C7-O8-H17 174°", "delta_e_kj_per_mol": 0.98}
{"conformer": "3", "shape": "C5-C6-C7-O8 50°; C6-C7-O8-H17 83°", "delta_e_kj_per_mol": 2.80}
{"conformer": "4", "shape": "C5-C6-C7-O8 164°; C6-C7-O8-H17 53°", "delta_e_kj_per_mol": 4.98}
{"conformer": "5", "shape": "C5-C6-C7-O8 -74°; C6-C7-O8-H17 64°", "delta_e_kj_per_mol": 5.41}

17
C#C[C@@H]1NC[C@H]1CO conformer 1, 0.00 kJ/mol
C 2.077 -0.003 2.552
C 1.124 -0.118 1.822
C -0.009 -0.232 0.914
N -0.546 -1.600 0.699
C -0.768 -1.289 -0.735
C 0.258 -0.150 -0.607
C 0.012 1.158 -1.306
O -1.302 1.602 -0.992
H 2.914 0.083 3.199
H -0.781 0.491 1.189
H -1.387 -1.795 1.228
H -1.764 -0.899 -0.954
H -0.529 -2.108 -1.410
H 1.264 -0.504 -0.827
H 0.755 1.891 -0.977
H 0.124 1.022 -2.386
H -1.442 2.453 -1.409

17
C#C[C@@H]1NC[C@H]1CO conformer 2, 0.98 kJ/mol
C 1.739 -1.783 -2.156
C 1.422 -1.062 -1.242
C 1.024 -0.221 -0.117
N 0.635 -0.966 1.108
C -0.799 -0.856 0.736
C -0.434 0.300 -0.211
C -0.587 1.662 0.414
O -1.977 1.943 0.486
H 2.021 -2.411 -2.964
H 1.788 0.538 0.063
H 0.998 -1.909 1.143
H -1.461 -0.614 1.565
H -1.181 -1.724 0.197
H -0.884 0.280 -1.200
H -0.135 1.655 1.410
H -0.070 2.408 -0.198
H -2.099 2.762 0.967

17
C#C[C@@H]1NC[C@H]1CO conformer 3, 2.80 kJ/mol
C 0.405 -0.194 3.211
C 0.299 -0.408 2.029
C 0.149 -0.633 0.599
N 1.309 -1.228 -0.106
C 1.046 -0.358 -1.280
C 0.249 0.579 -0.358
C -1.021 1.221 -0.864
O -1.918 0.296 -1.463
H 0.512 -0.013 4.252
H -0.779 -1.185 0.414
H 1.221 -2.221 -0.278
H 0.397 -0.812 -2.032
H 1.944 0.039 -1.748
H 0.896 1.337 0.083
H -1.511 1.765 -0.052
H -0.774 1.944 -1.641
H -2.423 -0.129 -0.769

17
C#C[C@@H]1NC[C@H]1CO conformer 4, 4.98 kJ/mol
C 1.079 -2.299 1.860
C 0.719 -1.233 1.427
C 0.278 0.041 0.877
N -0.957 0.609 1.473
C -1.400 1.071 0.137
C -0.434 0.052 -0.496
C 0.372 0.471 -1.697
O 1.461 -0.402 -1.947
H 1.392 -3.235 2.250
H 1.118 0.743 0.864
H -0.796 1.338 2.155
H -1.106 2.098 -0.100
H -2.464 0.946 -0.048
H -0.930 -0.904 -0.665
H -0.277 0.554 -2.575
H 0.819 1.450 -1.522
H 1.127 -1.300 -1.993

C#C[C@@H]1NC[C@@]2(C(F)(F)F)NCCC[C@@]12N

{"conformer": "1", "shape": "C5-C6-C7-F8 -168°; C14-C15-N16-H29 -57°; C5 on C6 equatorial; C7 on C6 axial; N16 on C15 equatorial; C3 on C15 axial", "delta_e_kj_per_mol": 0.00}
{"conformer": "2", "shape": "C5-C6-C7-F8 71°; C14-C15-N16-H29 62°; C5 on C6 equatorial; C7 on C6 axial; N16 on C15 equatorial; C3 on C15 axial", "delta_e_kj_per_mol": 4.69}
{"conformer": "3", "shape": "C5-C6-C7-F8 74°; C14-C15-N16-H29 -178°; C5 on C6 equatorial; C7 on C6 axial; N16 on C15 equatorial; C3 on C15 axial", "delta_e_kj_per_mol": 10.71}
{"conformer": "4", "shape": "C5-C6-C7-F8 74°; C14-C15-N16-H29 63°", "delta_e_kj_per_mol": 13.56}
{"conformer": "5", "shape": "C5-C6-C7-F8 74°; C14-C15-N16-H29 64°", "delta_e_kj_per_mol": 18.26}

C#C[C@@H]1NC[C@@]2(O)CNCO[C@]23CN[C@@H](B(O)O)C[C@H]13

{"conformer": "1", "shape": "C5-C6-O7-H26 162°; N14-C15-B16-O17 158°; C15-B16-O17-H36 177°; C15-B16-O18-H37 0°; hydrogen bond O18-H···N14 2.28 Å", "delta_e_kj_per_mol": 0.00}
{"conformer": "2", "shape": "C5-C6-O7-H26 55°; N14-C15-B16-O17 161°; C15-B16-O17-H36 178°; C15-B16-O18-H37 1°; hydrogen bond O18-H···N14 2.20 Å", "delta_e_kj_per_mol": 6.03}
{"conformer": "3", "shape": "C5-C6-O7-H26 61°; N14-C15-B16-O17 23°; C15-B16-O17-H36 178°; C15-B16-O18-H37 -176°", "delta_e_kj_per_mol": 14.82}
{"conformer": "4", "shape": "C5-C6-O7-H26 61°; N14-C15-B16-O17 -149°; C15-B16-O17-H36 5°; C15-B16-O18-H37 -1°", "delta_e_kj_per_mol": 21.58}